## Enthalpies of isomers of C11H12FNO3, computed (gas phase, 298.15 K, machine-learned potential, ±1.1 kJ/mol)

| isomer | relative enthalpy (kJ/mol) |
| --- | --- |
| CC(=O)COc1cc(/C(C)=N\O)ccc1F | 9 |
| CC(=O)COc1cc(/C(C)=N/O)ccc1F | 0 |